## Computed heats of reaction (gas phase, 298.15 K, machine-learned potential, ±3 kJ/mol)

reaction: heat of reaction (kJ/mol) | Gibbs energy of reaction (kJ/mol)
COC(=O)CC(=N)OCCCO + [H][H] = COC(=O)CC(N)OCCCO: -62.7 | -26.6
COC(=O)CC(=N)OCCCO + O = CO + N=C(CC(=O)O)OCCCO: 14.8 | 9.4
OCc1ccc(S)[nH]1 + ClCl = OCc1cc(Cl)c(S)[nH]1 + Cl: -113.0 | -111.3
OCc1ccc(S)[nH]1 + O[N+](=O)[O-] = O=[N+]([O-])c1cc(CO)[nH]c1S + O: -128.1 | -120.6
CC(=O)C1CCC(C(C)=O)CC1 + [H][H] = CC(=O)C1CCC(C(C)O)CC1: -55.0 | -16.4
CC(=O)C1CCC(C(C)=O)CC1 + O = CC(=O)C1CCC(C(C)(O)O)CC1: -19.6 | 32.1
O=C1OC(Cl)CC1F + ClCl = O=C1OC(Cl)CC1(F)Cl + Cl: -112.7 | -109.7
O=C1OC(Cl)CC1F + ClCl = O=C1OC(Cl)C(Cl)C1F + Cl: -102.4 | -100.4
c1ccc(-c2cnccn2)cc1 + O[N+](=O)[O-] = O=[N+]([O-])c1ccc(-c2cnccn2)cc1 + O: -125.9 | -120.2
c1ccc(-c2cnccn2)cc1 + ClCl = Clc1ccccc1-c1cnccn1 + Cl: -112.9 | -110.3
CN1CCOC(CN)C1 + C = CC1CN(C)CCO1 + CN: 20.0 | 11.7
CN1CCOC(CN)C1 + ClCl = NCC1CN(CCl)CCO1 + Cl: -141.5 | -139.6
COC(=O)CNC(=O)C(N)F + C = COC(=O)CNC(C)=O + NCF: 7.9 | -4.2
COC(=O)CNC(=O)C(N)F + C = CNC(=O)C(N)F + COC(C)=O: 12.3 | -2.0
CC(=O)NCNS(=O)(=O)CO + ClCl = CC(=O)NCNS(=O)(=O)C(O)Cl + Cl: -114.8 | -113.1
CC(=O)NCNS(=O)(=O)CO + ClCl = O=C(CCl)NCNS(=O)(=O)CO + Cl: -108.2 | -102.5
O=C1C=CCC(c2ccc(F)cc2)C1 + ClCl = O=C1C=CCC(c2ccc(F)cc2)C1Cl + Cl: -115.7 | -112.1
O=C1C=CCC(c2ccc(F)cc2)C1 + Cl = O=C1CC(Cl)CC(c2ccc(F)cc2)C1: -49.6 | -4.2
CCC1CC1=O + NO = CCC1CC1=NO + O: -51.7 | -45.7
CCC1CC1=O + ClCl = CC(Cl)C1CC1=O + Cl: -130.3 | -128.0
C=CC[Si](C)(C)C1CCC(NC)C1 + ClCl = C=CC[Si](C)(C)C1(Cl)CCC(NC)C1 + Cl: -136.0 | -133.7
C=CC[Si](C)(C)C1CCC(NC)C1 + C = C=CC + CNC1CCC([Si](C)(C)C)C1: 9.9 | -2.8